Geometry and vibrations (calculated, gas phase, Å, at the energy minimum)

**Brc1cc[nH]c1N[C@H]1CC[C@H]2[C@@H]3CCCC[C@@H]3CCC[C@H]21, C18H27BrN2**

48
Brc1cc[nH]c1N[C@H]1CC[C@H]2[C@@H]3CCCC[C@@H]3CCC[C@H]21
H -2.316 2.453 -2.032
H -0.388 1.125 -2.494
H 2.654 0.629 4.696
C 2.676 1.565 2.749
H 0.656 -4.033 -3.618
C -0.473 0.015 -0.669
C -0.133 1.331 0.063
H 2.429 0.516 0.881
C -0.296 -1.058 -4.659
N -1.843 -0.377 -2.758
H 3.763 1.577 2.656
C -1.160 0.607 -1.911
H 0.179 2.259 1.941
H 2.610 -0.499 3.355
C 0.502 1.325 1.462
H 1.108 -2.414 -5.751
H -0.984 -2.820 -2.127
C 2.030 1.406 1.376
H 0.578 1.851 -0.589
H 1.304 -1.151 1.247
H -2.121 -0.274 0.684
H -0.304 -2.695 0.503
C -1.456 2.119 -0.027
C 2.230 0.465 3.704
C -1.422 -0.892 0.116
H -3.085 1.154 -1.127
H 0.672 -1.866 2.701
H -1.458 -2.275 1.750
C 0.477 -2.223 -4.902
H -2.453 0.102 -3.408
H 0.426 -0.539 -0.954
H -1.018 0.246 2.547
C 0.708 0.418 3.786
N -0.611 -2.438 -2.977
H 2.300 2.254 0.742
C -0.968 -1.211 -3.469
C 0.411 -1.207 1.869
H -2.085 1.908 0.839
C 0.262 -3.057 -3.832
H 2.383 2.534 3.165
C -0.717 -1.853 1.067
H -2.044 -1.454 -0.583
C 0.067 0.189 2.412
H -1.265 3.192 -0.023
C -2.130 1.640 -1.330
H 0.386 -0.371 4.470
H 0.346 1.365 4.197
Br -0.425 0.461 -5.740

Vibrational wavenumbers, cm⁻¹: 11, 30, 43, 76, 95, 113, 143, 164, 189, 194, 210, 232, 257, 274, 289, 304, 325, 329, 352, 375, 395, 450, 466, 477, 485, 522, 541, 593, 609, 623, 640, 676, 685, 711, 734, 762, 792, 820, 825, 827, 846, 848, 864, 889, 903, 906, 913, 930, 963, 978, 992, 1000, 1007, 1024, 1029, 1046, 1060, 1065, 1081, 1095, 1107, 1115, 1120, 1136, 1144, 1158, 1162, 1172, 1184, 1215, 1218, 1223, 1231, 1256, 1268, 1275, 1283, 1290, 1295, 1304, 1314, 1317, 1321, 1336, 1341, 1358, 1360, 1366, 1371, 1384, 1387, 1389, 1394, 1404, 1408, 1419, 1427, 1433, 1446, 1484, 1490, 1492, 1495, 1495, 1496, 1507, 1511, 1516, 1519, 1523, 1618, 2974, 2980, 2999, 3007, 3009, 3015, 3020, 3023, 3027, 3034, 3037, 3043, 3045, 3052, 3056, 3063, 3063, 3072, 3078, 3080, 3086, 3088, 3108, 3262, 3280, 3530, 3673
Zero-point energy: 269.1 kcal/mol
Entropy at 298.15 K (vibrations below 60 cm^-1 counted as 60): 584.9 J/(mol K)
Rotational constants (GHz): 0.500, 0.119, 0.113

**Brc1ccc(S[C@]23CCCCC[C@@H]2NCC3)cn1, C14H19BrN2S**

37
Brc1ccc(S[C@]23CCCCC[C@@H]2NCC3)cn1
H -1.853 0.310 0.625
H 2.223 2.639 -1.745
C 0.648 0.394 1.753
C 1.609 1.741 -1.654
C -1.920 -4.011 1.488
C 0.205 -2.996 1.207
C -1.719 -2.370 -0.059
C 2.176 0.492 1.762
H 0.269 -0.520 2.207
H 0.713 2.438 -3.464
H 1.254 -2.891 1.446
H -1.740 0.425 -1.841
H -2.729 1.696 -1.152
S 0.587 -0.993 -0.660
H 0.919 2.545 0.202
H 3.125 0.716 -0.033
C -0.580 -3.935 1.856
C -1.190 1.038 0.150
C -1.700 1.345 -1.252
H -0.179 -4.586 2.617
H 2.632 -0.497 1.715
N -2.492 -3.267 0.563
H 0.198 0.834 -3.010
C 0.412 1.828 -2.612
Br -3.024 -5.277 2.360
C -0.891 2.381 -2.033
H 0.217 1.234 2.303
H 2.246 0.908 -1.965
H -2.197 -1.778 -0.829
H -0.699 3.260 -1.410
N 2.533 1.276 0.565
C 0.249 0.553 0.285
H -1.262 1.949 0.754
H 2.532 0.981 2.668
H -1.507 2.728 -2.865
C 1.303 1.587 -0.170
C -0.369 -2.180 0.230

Vibrational wavenumbers, cm⁻¹: 22, 37, 49, 87, 98, 118, 136, 139, 161, 207, 257, 273, 301, 311, 331, 351, 369, 393, 419, 426, 477, 496, 514, 544, 567, 632, 635, 670, 729, 748, 773, 794, 803, 845, 847, 862, 870, 921, 938, 959, 982, 993, 1006, 1031, 1040, 1054, 1071, 1086, 1095, 1107, 1128, 1133, 1140, 1146, 1162, 1180, 1202, 1237, 1243, 1248, 1258, 1268, 1298, 1305, 1317, 1328, 1343, 1368, 1370, 1376, 1388, 1390, 1394, 1401, 1413, 1476, 1479, 1481, 1486, 1494, 1496, 1500, 1511, 1525, 1585, 1602, 2988, 3007, 3021, 3022, 3027, 3040, 3041, 3044, 3055, 3065, 3072, 3074, 3082, 3088, 3109, 3184, 3192, 3223, 3540
Zero-point energy: 196.0 kcal/mol
Entropy at 298.15 K (vibrations below 60 cm^-1 counted as 60): 553.3 J/(mol K)
Rotational constants (GHz): 0.738, 0.132, 0.121

**Brc1ccc2c(c1)CC2, C8H7Br**

16
Brc1ccc2c(c1)CC2
C 0.049 -0.753 -0.103
H -1.904 2.491 -0.614
C -1.821 0.379 -0.936
H 1.893 -0.170 2.040
H -1.570 -1.754 -1.169
Br -3.479 0.388 -1.852
C -1.328 1.591 -0.454
H 0.989 -2.303 1.167
C 1.227 -1.566 0.402
H 1.834 -2.033 -0.371
C -0.107 1.646 0.228
H 2.742 0.099 0.505
C 1.802 -0.211 0.956
H 0.268 2.589 0.598
C -1.154 -0.837 -0.780
C 0.558 0.444 0.384

Vibrational wavenumbers, cm⁻¹: 112, 192, 206, 263, 292, 399, 431, 515, 575, 697, 702, 761, 804, 833, 884, 892, 922, 962, 1045, 1061, 1099, 1113, 1161, 1194, 1212, 1219, 1235, 1280, 1333, 1438, 1469, 1486, 1496, 1632, 1638, 3068, 3072, 3117, 3131, 3192, 3208, 3210
Zero-point energy: 78.0 kcal/mol
Entropy at 298.15 K (vibrations below 60 cm^-1 counted as 60): 366.3 J/(mol K)
Rotational constants (GHz): 3.825, 0.566, 0.496